**Calculated geometry and vibrations (isolated molecules, Å, at the energy minimum)**

F[C@@H]1CCC[C@@H](C#CC[C@H](O[C@H]2CC[C@H](Br)CC2)C(F)(F)F)C1, C17H23BrF4O:

46
F[C@@H]1CCC[C@@H](C#CC[C@H](O[C@H]2CC[C@H](Br)CC2)C(F)(F)F)C1
C 1.73 -3.68 -0.72
C 1.63 -1.42 0.38
H 0.51 -2.21 2.05
C 0.05 4.58 1.75
C 0.42 -4.06 -0.04
H -1.47 -0.73 -2.92
H 0.63 -4.56 0.90
C -0.44 -2.85 0.24
C 0.32 -1.80 1.05
H 2.19 -0.71 1.00
Br 3.20 -3.41 1.74
H 0.35 5.91 0.06
C -3.15 -2.46 -1.51
O -0.82 -2.30 -1.03
H 1.66 2.36 -0.77
C 0.80 2.26 1.20
H 0.46 4.17 -1.66
C 0.14 3.88 -0.66
F 2.01 4.85 0.41
H -0.30 -0.91 1.18
H 1.52 -3.24 -1.70
H 3.40 -2.33 -0.46
C -0.96 0.64 -1.41
F -2.98 -2.86 -2.77
C -2.00 -1.56 -1.04
H 1.80 2.56 1.51
H -0.13 -4.76 -0.67
H -0.95 3.88 -0.65
C 0.67 2.47 -0.32
C -0.23 3.09 1.95
H 0.78 4.94 2.48
H 1.41 -0.92 -0.57
H -2.27 -1.22 -0.03
H -0.23 2.85 3.01
H -1.23 2.84 1.57
H -2.83 0.07 -2.16
C 2.50 -2.63 0.06
F -4.32 -1.80 -1.44
F -3.26 -3.55 -0.75
C -1.85 -0.37 -1.97
H 2.36 -4.56 -0.88
C 0.60 4.89 0.37
H -1.34 -3.16 0.77
H 0.69 1.20 1.43
C -0.21 1.46 -0.92
H -0.86 5.16 1.91

Frequencies (harmonic, cm-1): 8, 25, 29, 42, 50, 53, 62, 75, 101, 104, 138, 144, 148, 190, 216, 241, 246, 295, 308, 319, 328, 343, 356, 367, 381, 414, 440, 442, 488, 497, 507, 519, 532, 562, 585, 587, 629, 680, 709, 728, 746, 780, 815, 832, 847, 864, 878, 885, 895, 899, 905, 914, 974, 989, 997, 1020, 1031, 1051, 1055, 1062, 1074, 1085, 1105, 1106, 1138, 1143, 1155, 1160, 1170, 1173, 1176, 1199, 1203, 1208, 1216, 1257, 1260, 1276, 1295, 1313, 1316, 1319, 1323, 1329, 1350, 1353, 1364, 1368, 1371, 1374, 1386, 1388, 1395, 1396, 1400, 1404, 1405, 1418, 1430, 1473, 1476, 1477, 1479, 1486, 1487, 1493, 1500, 1511, 2310, 3032, 3036, 3037, 3039, 3041, 3050, 3050, 3052, 3056, 3058, 3061, 3065, 3082, 3084, 3089, 3097, 3102, 3104, 3106, 3106, 3111, 3114, 3121
Zero-point energy: 10.384 eV
Entropy at 298.15 K (vibrations below 60 cm^-1 counted as 60): 672.8 J/(mol K)
Rotational constants (GHz): 0.181, 0.131, 0.083

CO/C=C\C(=O)CCF, C6H9FO2:

18
CO/C=C\C(=O)CCF
C -1.13 0.53 -1.08
C 2.27 1.75 -0.90
O -2.53 -1.10 -0.21
C -0.94 -2.00 1.85
H 0.41 -1.55 0.24
H -1.95 0.85 -1.69
C 0.04 1.17 -1.26
H 0.12 1.97 -1.99
H 0.09 -0.20 1.30
H 2.05 2.75 -0.55
F -1.68 -1.28 2.78
H -1.60 -2.74 1.40
C -0.38 -1.06 0.82
H 3.13 1.35 -0.37
H 2.47 1.76 -1.97
H -0.13 -2.50 2.39
O 1.18 0.87 -0.61
C -1.43 -0.58 -0.16

Frequencies (harmonic, cm-1): 46, 57, 68, 107, 132, 166, 251, 297, 334, 383, 438, 585, 598, 753, 770, 794, 893, 965, 976, 1004, 1067, 1115, 1138, 1184, 1201, 1235, 1242, 1294, 1311, 1401, 1429, 1438, 1447, 1490, 1507, 1509, 1513, 1689, 1729, 3035, 3050, 3074, 3110, 3111, 3136, 3148, 3169, 3211
Zero-point energy: 3.943 eV
Entropy at 298.15 K (vibrations below 60 cm^-1 counted as 60): 422.3 J/(mol K)
Rotational constants (GHz): 2.770, 0.844, 0.691

C=C(C)[C@@H](C=O)CN, C6H11NO:

19
C=C(C)[C@@H](C=O)CN
H 0.98 -2.23 1.72
C -0.35 1.41 0.40
C 0.82 -0.83 0.10
H 0.59 1.76 0.83
C 0.34 -1.41 1.40
H -1.92 2.25 -0.59
H 2.29 -0.82 -1.41
H -1.15 -1.22 -1.79
N -1.02 2.54 -0.22
H 0.49 0.60 -1.42
O -2.42 -0.15 -0.66
H 2.56 -2.02 -0.03
H -0.68 -1.78 1.31
C -0.04 0.24 -0.53
C 1.95 -1.24 -0.48
H 0.33 -0.65 2.19
H -0.97 1.07 1.22
H -0.48 2.90 -0.99
C -1.31 -0.42 -1.04

Frequencies (harmonic, cm-1): 53, 78, 127, 176, 202, 227, 249, 324, 358, 406, 507, 529, 647, 724, 793, 856, 894, 921, 923, 990, 1011, 1052, 1067, 1109, 1127, 1194, 1251, 1309, 1344, 1381, 1405, 1418, 1422, 1454, 1487, 1496, 1503, 1660, 1697, 1771, 2926, 3018, 3033, 3055, 3095, 3110, 3132, 3144, 3233, 3508, 3598
Zero-point energy: 4.463 eV
Entropy at 298.15 K (vibrations below 60 cm^-1 counted as 60): 397.1 J/(mol K)
Rotational constants (GHz): 2.822, 1.444, 1.245

N#CC[C@@](N)(C#N)CCF, C6H8FN3:

18
N#CC[C@@](N)(C#N)CCF
H -1.97 -1.17 1.18
N 0.82 -2.55 -0.50
N -2.80 -0.80 -1.84
H -0.30 0.76 -1.48
H -2.06 0.57 0.90
H -0.08 1.80 -0.07
H 1.90 1.75 -1.58
C 1.71 0.94 -0.87
C -0.16 -0.27 0.40
C -2.32 -0.63 -0.80
N 0.31 0.01 1.75
C 0.24 0.87 -0.54
C -1.69 -0.37 0.49
F 2.46 1.20 0.27
H 0.18 -0.80 2.35
H 2.08 0.00 -1.29
C 0.38 -1.55 -0.12
H 1.29 0.24 1.74

Frequencies (harmonic, cm-1): 56, 75, 104, 152, 173, 196, 268, 304, 324, 367, 379, 397, 484, 496, 591, 652, 693, 846, 865, 910, 958, 988, 1012, 1053, 1097, 1158, 1182, 1252, 1276, 1300, 1352, 1356, 1410, 1434, 1465, 1474, 1524, 1668, 2276, 2302, 3053, 3072, 3073, 3110, 3126, 3133, 3510, 3601
Zero-point energy: 3.815 eV
Entropy at 298.15 K (vibrations below 60 cm^-1 counted as 60): 421.6 J/(mol K)
Rotational constants (GHz): 1.946, 0.889, 0.849